**Calculated enthalpies of homolysis (gas phase, 298.15 K, machine-learned potential, ±2 kJ/mol)**

C=CC1CC2(F)SCNCC12:

{"bond": "C-C", "radicals_formed": "vinyl radical ([CH]=C) + FC12C[CH]C1CNCS2", "enthalpy_of_homolysis_kj_per_mol": 435}
{"bond": "C-F", "radicals_formed": "C=CC1C[C]2SCNCC21 + fluorine atom ([F])", "enthalpy_of_homolysis_kj_per_mol": 475}
{"bond": "C-H", "radicals_formed": "[CH]=CC1CC2(F)SCNCC12 + hydrogen atom ([H])", "enthalpy_of_homolysis_kj_per_mol": 466}
{"bond": "C-H", "radicals_formed": "C=[C]C1CC2(F)SCNCC12 + hydrogen atom ([H])", "enthalpy_of_homolysis_kj_per_mol": 453}
{"bond": "C-H", "radicals_formed": "C=C[C]1CC2(F)SCNCC12 + hydrogen atom ([H])", "enthalpy_of_homolysis_kj_per_mol": 362}
{"bond": "C-H", "radicals_formed": "C=CC1[CH]C2(F)SCNCC12 + hydrogen atom ([H])", "enthalpy_of_homolysis_kj_per_mol": 429}
{"bond": "C-H", "radicals_formed": "C=CC1CC2(F)S[CH]NCC12 + hydrogen atom ([H])", "enthalpy_of_homolysis_kj_per_mol": 394}
{"bond": "N-H", "radicals_formed": "C=CC1CC2(F)SC[N]CC12 + hydrogen atom ([H])", "enthalpy_of_homolysis_kj_per_mol": 403}
{"bond": "C-H", "radicals_formed": "C=CC1CC2(F)SCN[CH]C12 + hydrogen atom ([H])", "enthalpy_of_homolysis_kj_per_mol": 389}
{"bond": "C-H", "radicals_formed": "C=CC1CC2(F)SCNC[C]12 + hydrogen atom ([H])", "enthalpy_of_homolysis_kj_per_mol": 417}

NCc1ccc(Cl)cc1:

{"bond": "C-N", "radicals_formed": "amino radical ([NH2]) + [CH2]c1ccc(Cl)cc1", "enthalpy_of_homolysis_kj_per_mol": 305}
{"bond": "C-C", "radicals_formed": "[CH2]N + Clc1cc[c]cc1", "enthalpy_of_homolysis_kj_per_mol": 401}
{"bond": "C-Cl", "radicals_formed": "NCc1cc[c]cc1 + chlorine atom ([Cl])", "enthalpy_of_homolysis_kj_per_mol": 407}
{"bond": "N-H", "radicals_formed": "[NH]Cc1ccc(Cl)cc1 + hydrogen atom ([H])", "enthalpy_of_homolysis_kj_per_mol": 419}
{"bond": "C-H", "radicals_formed": "N[CH]c1ccc(Cl)cc1 + hydrogen atom ([H])", "enthalpy_of_homolysis_kj_per_mol": 335}
{"bond": "C-H", "radicals_formed": "NCc1[c]cc(Cl)cc1 + hydrogen atom ([H])", "enthalpy_of_homolysis_kj_per_mol": 471}
{"bond": "C-H", "radicals_formed": "NCc1c[c]c(Cl)cc1 + hydrogen atom ([H])", "enthalpy_of_homolysis_kj_per_mol": 478}